Computed reaction energies (isolated molecules, 298.15 K, ±0.9 kcal/mol)

reaction: type | heat of reaction (kcal/mol)
2-(4-methoxyphenyl)pyridine, COc1ccc(-c2ccccn2)cc1 + chlorine, ClCl -> COc1ccc(-c2ccc(Cl)cn2)cc1 + hydrogen chloride, Cl: chlorination of the aromatic ring | -28.6
2-(4-methoxyphenyl)pyridine, COc1ccc(-c2ccccn2)cc1 + chlorine, ClCl -> ClCOc1ccc(-c2ccccn2)cc1 + hydrogen chloride, Cl: chlorination of a saturated carbon | -30.1
2-(4-methoxyphenyl)pyridine, COc1ccc(-c2ccccn2)cc1 + nitric acid, O[N+](=O)[O-] -> COc1ccc(-c2cc([N+](=O)[O-])ccn2)cc1 + water, O: nitration of the aromatic ring with nitric acid | -28.9
2-(4-methoxyphenyl)pyridine, COc1ccc(-c2ccccn2)cc1 + nitric acid, O[N+](=O)[O-] -> COc1ccc(-c2ccc([N+](=O)[O-])cn2)cc1 + water, O: nitration of the aromatic ring with nitric acid | -29.3
COc1ccc(-c2cccnc2C2CCC2)cc1 + nitric acid, O[N+](=O)[O-] -> COc1ccc(-c2cc([N+](=O)[O-])cnc2C2CCC2)cc1 + water, O: nitration of the aromatic ring with nitric acid | -28.9
COc1ccc(-c2cccnc2C2CCC2)cc1 + chlorine, ClCl -> COc1ccc(-c2cccnc2C2CC(Cl)C2)cc1 + hydrogen chloride, Cl: chlorination of a saturated carbon | -32.5
COc1ccc(-c2cccnc2C2CCC2)cc1 + hydrogen, [H][H] -> CCC(C)c1ncccc1-c1ccc(OC)cc1: opening of the four-membered ring with hydrogen | -34.7
COc1ccc(-c2cccnc2C2CCC2)cc1 + hydrogen, [H][H] -> CCCCc1ncccc1-c1ccc(OC)cc1: opening of the four-membered ring with hydrogen | -33.7
COc1ccc(-c2cccnc2CC(=O)O)cc1 + chlorine, ClCl -> COc1ccc(-c2cc(Cl)cnc2CC(=O)O)cc1 + hydrogen chloride, Cl: chlorination of the aromatic ring | -27.9
COc1ccc(-c2cccnc2CC(=O)O)cc1 + methane, C -> acetic acid, CC(=O)O + COc1ccc(-c2cccnc2C)cc1: exchange of groups with methane | 3.2
COc1ccc(-c2cccnc2CC(=O)O)cc1 + nitric acid, O[N+](=O)[O-] -> COc1ccc(-c2cc([N+](=O)[O-])cnc2CC(=O)O)cc1 + water, O: nitration of the aromatic ring with nitric acid | -27.6
COc1ccc(-c2cccnc2CC(=O)O)cc1 + chlorine, ClCl -> COc1ccc(-c2c(Cl)ccnc2CC(=O)O)cc1 + hydrogen chloride, Cl: chlorination of the aromatic ring | -27.6
COc1ccc(-c2cccnc2O)cc1 + chlorine, ClCl -> Oc1ncccc1-c1ccc(OCCl)cc1 + hydrogen chloride, Cl: chlorination of a saturated carbon | -30.1
COc1ccc(-c2cccnc2O)cc1 + nitric acid, O[N+](=O)[O-] -> COc1ccc(-c2ccc([N+](=O)[O-])nc2O)cc1 + water, O: nitration of the aromatic ring with nitric acid | -29.0
COc1ccc(-c2cccnc2O)cc1 + chlorine, ClCl -> COc1ccc(-c2c(Cl)ccnc2O)cc1 + hydrogen chloride, Cl: chlorination of the aromatic ring | -27.7
COc1ccc(-c2cccnc2O)cc1 + nitric acid, O[N+](=O)[O-] -> COc1ccc(-c2cccnc2O)cc1[N+](=O)[O-] + water, O: nitration of the aromatic ring with nitric acid | -25.1